Geometry and vibrations (computed, gas phase, Å, at the energy minimum)

**O=C[C@@H](O)/C=C\C(=O)[SiH3], C5H8O3Si**

Frequencies (harmonic, cm-1): 30, 42, 80, 130, 140, 176, 244, 315, 344, 366, 400, 473, 494, 547, 631, 689, 740, 787, 826, 870, 917, 953, 958, 994, 1023, 1069, 1082, 1153, 1230, 1253, 1312, 1372, 1413, 1434, 1618, 1676, 1766, 2256, 2274, 2286, 3023, 3040, 3167, 3185, 3708
Zero-point energy: 313.9 kJ/mol
Entropy at 298.15 K (vibrations below 60 cm^-1 counted as 60): 428.7 J/(mol K)
Rotational constants (GHz): 3.458, 0.613, 0.567

17
O=C[C@@H](O)/C=C\C(=O)[SiH3] C5H8O3Si
H -1.72 3.42 -1.44
H -0.55 -0.49 -2.08
H 1.46 -2.58 2.10
C -0.41 1.14 -0.62
O -0.34 -2.13 2.90
O 1.78 -2.08 1.33
H 1.21 -0.09 1.25
H 0.66 3.33 -1.87
C -0.35 -1.26 2.06
Si -0.60 2.57 -1.89
H -1.18 -0.54 1.97
H 0.43 -2.21 -0.74
C 0.81 -1.10 1.09
H -0.85 2.05 -3.24
C 0.30 -1.22 -0.32
O -0.38 1.45 0.57
C -0.26 -0.26 -1.07

**ONC1(CNC(F)(F)F)CCNCC1, C7H14F3N3O**

Frequencies (harmonic, cm-1): 27, 46, 75, 116, 150, 161, 186, 236, 268, 311, 328, 336, 354, 401, 434, 460, 480, 515, 538, 591, 610, 617, 680, 750, 791, 807, 820, 868, 882, 910, 926, 971, 997, 1025, 1038, 1060, 1074, 1110, 1137, 1162, 1177, 1180, 1200, 1221, 1226, 1264, 1310, 1319, 1340, 1352, 1360, 1368, 1370, 1404, 1414, 1435, 1471, 1484, 1487, 1499, 1502, 1513, 1516, 1522, 2970, 2975, 3038, 3040, 3060, 3084, 3086, 3090, 3092, 3120, 3465, 3537, 3559, 3843
Zero-point energy: 610.9 kJ/mol
Entropy at 298.15 K (vibrations below 60 cm^-1 counted as 60): 480.2 J/(mol K)
Rotational constants (GHz): 1.305, 0.364, 0.334

28
ONC1(CNC(F)(F)F)CCNCC1 C7H14F3N3O
H 0.38 0.18 2.01
H -2.84 -0.78 -1.14
C 1.53 0.64 -1.83
C -0.35 2.12 -1.59
C -0.69 1.55 -0.23
H -0.65 3.16 -1.65
C 0.30 -2.20 2.75
H 1.34 2.48 -2.67
N 1.09 2.03 -1.80
H 1.02 0.06 -2.61
C -0.20 0.12 -0.06
N -0.94 -0.77 -0.96
F -0.34 -1.77 3.86
C 1.27 0.01 -0.47
H 1.86 0.54 0.28
H -1.14 -2.22 1.38
H -0.51 -1.69 -0.88
N -0.26 -1.76 1.55
F 1.56 -1.80 2.87
C -0.39 -0.30 1.41
H -1.77 1.58 -0.06
H -0.91 1.56 -2.36
H -1.36 0.04 1.77
F 0.27 -3.53 2.79
H -0.23 2.17 0.54
O -2.26 -0.99 -0.41
H 1.58 -1.03 -0.45
H 2.60 0.61 -2.04

**OC[C@@H](CCc1ccccc1)C(F)(F)F, C11H13F3O**

Frequencies (harmonic, cm-1): 21, 30, 46, 61, 104, 147, 184, 205, 244, 265, 341, 361, 371, 390, 410, 436, 489, 504, 550, 580, 589, 629, 669, 711, 759, 771, 808, 859, 864, 931, 943, 985, 988, 1006, 1007, 1019, 1050, 1075, 1091, 1115, 1116, 1154, 1173, 1173, 1198, 1200, 1232, 1242, 1254, 1299, 1328, 1339, 1357, 1377, 1384, 1399, 1431, 1442, 1488, 1495, 1502, 1519, 1534, 1633, 1654, 3024, 3043, 3050, 3075, 3088, 3100, 3121, 3166, 3170, 3187, 3196, 3208, 3852
Zero-point energy: 591.0 kJ/mol
Entropy at 298.15 K (vibrations below 60 cm^-1 counted as 60): 496.7 J/(mol K)
Rotational constants (GHz): 0.957, 0.352, 0.328

28
OC[C@@H](CCc1ccccc1)C(F)(F)F C11H13F3O
H 0.28 2.55 -2.91
C 2.71 1.86 -0.66
H -0.90 -0.91 2.41
H -2.73 -1.93 0.75
H -1.35 1.26 1.28
H 3.79 1.87 -0.55
H 2.38 1.14 1.34
F -0.76 -3.41 1.47
C 0.53 1.43 0.29
C -0.32 0.92 1.42
O -2.60 -1.47 -1.27
C -0.27 -2.79 0.38
C -0.27 -0.60 1.57
H 0.02 1.36 2.36
H -2.54 -0.24 0.31
H -2.36 -2.36 -1.51
C -0.70 -1.35 0.30
C -0.05 1.83 -0.91
H 2.75 2.57 -2.68
H -0.19 -0.92 -0.56
C 1.92 1.45 0.41
H 0.75 -0.89 1.82
C -2.21 -1.25 0.07
F -0.69 -3.50 -0.68
H -1.13 1.82 -1.02
C 0.75 2.24 -1.98
C 2.13 2.26 -1.85
F 1.06 -2.92 0.43

**O=C1N[C@@H](Br)[C@@H]1[C@@H]1CO1, C5H6BrNO2**

Frequencies (harmonic, cm-1): 60, 81, 126, 161, 224, 287, 353, 399, 512, 529, 667, 695, 800, 814, 909, 916, 977, 1004, 1034, 1101, 1116, 1159, 1168, 1176, 1192, 1231, 1279, 1306, 1350, 1395, 1439, 1537, 1874, 3112, 3113, 3151, 3158, 3212, 3627
Zero-point energy: 288.6 kJ/mol
Entropy at 298.15 K (vibrations below 60 cm^-1 counted as 60): 396.7 J/(mol K)
Rotational constants (GHz): 1.637, 0.784, 0.583

15
O=C1N[C@@H](Br)[C@@H]1[C@@H]1CO1 C5H6BrNO2
O -0.27 1.60 0.97
Br 2.25 -1.60 -1.18
C 0.17 2.14 -0.28
H -0.45 -0.62 -1.58
C -0.36 -0.38 -0.52
C 0.98 -0.84 0.10
H 1.20 1.94 -0.52
H -0.19 3.14 -0.49
C -0.78 1.03 -0.23
H 0.56 -2.47 1.56
O -2.09 -1.82 0.65
H 1.54 -0.11 0.67
H -1.83 1.23 -0.41
C -0.99 -1.45 0.40
N 0.26 -1.80 0.87

**O=C1N[C@@H](Br)[C@@H]1[C@H]1CO1, C5H6BrNO2**

Frequencies (harmonic, cm-1): 62, 81, 129, 170, 209, 286, 381, 405, 478, 546, 660, 729, 791, 810, 908, 924, 954, 1014, 1048, 1099, 1107, 1163, 1179, 1182, 1192, 1240, 1283, 1302, 1358, 1392, 1435, 1532, 1868, 3113, 3125, 3137, 3143, 3229, 3632
Zero-point energy: 288.9 kJ/mol
Entropy at 298.15 K (vibrations below 60 cm^-1 counted as 60): 395.5 J/(mol K)
Rotational constants (GHz): 2.335, 0.637, 0.546

15
O=C1N[C@@H](Br)[C@@H]1[C@H]1CO1 C5H6BrNO2
O 0.58 1.25 -1.26
H 0.81 3.09 -0.22
H -1.29 1.74 -0.42
H 1.67 1.64 0.52
C 0.80 -0.88 0.73
H -1.00 -1.06 -1.49
C -0.88 -1.28 -0.43
H -1.14 -0.03 1.37
C -0.36 1.23 -0.20
C 0.86 2.02 -0.08
C -0.51 -0.09 0.49
Br -2.49 -2.26 0.09
H 0.79 -2.76 -0.38
O 1.81 -0.70 1.34
N 0.35 -1.91 -0.06

**O=C1N[C@@H](Br)[C@H]1[C@@H]1CO1, C5H6BrNO2**

Frequencies (harmonic, cm-1): 69, 94, 132, 156, 255, 291, 374, 414, 520, 523, 630, 734, 785, 815, 906, 920, 942, 1010, 1031, 1102, 1108, 1172, 1176, 1180, 1191, 1257, 1285, 1307, 1348, 1387, 1432, 1529, 1869, 3090, 3121, 3139, 3141, 3224, 3626
Zero-point energy: 288.8 kJ/mol
Entropy at 298.15 K (vibrations below 60 cm^-1 counted as 60): 391.0 J/(mol K)
Rotational constants (GHz): 1.902, 0.881, 0.676

15
O=C1N[C@@H](Br)[C@H]1[C@@H]1CO1 C5H6BrNO2
H 1.00 -1.29 0.71
H 1.58 1.22 0.82
C 0.46 -0.54 0.13
O -0.43 1.75 0.43
O -1.99 -1.20 0.39
Br 1.20 0.96 -2.34
H -0.12 1.94 2.53
C 0.58 0.80 0.77
C -0.98 -0.98 -0.22
H 1.46 -1.40 -1.70
H -1.23 0.57 2.00
H -1.19 -1.30 -2.37
C 0.72 -0.67 -1.39
C -0.41 1.23 1.77
N -0.65 -1.08 -1.55